## Calculated conformers of CC#CC/C(=N\CC(C)=O)OC (isolated molecules, atoms numbered as in the SMILES, hydrogens last, ±0.004 eV)

conformer,shape,energy above the lowest (eV)
1,C3-C4-C5-N6 71°; C5-N6-C7-C8 80°; N6-C7-C8-C9 159°; C4-C5-O11-C12 180°,0.000
2,C3-C4-C5-N6 -72°; C5-N6-C7-C8 -178°; N6-C7-C8-C9 -21°; C4-C5-O11-C12 -179°,0.022
3,C3-C4-C5-N6 73°; C5-N6-C7-C8 -176°; N6-C7-C8-C9 20°; C4-C5-O11-C12 178°,0.023
4,C3-C4-C5-N6 63°; C5-N6-C7-C8 -98°; N6-C7-C8-C9 175°; C4-C5-O11-C12 178°,0.026
5,C3-C4-C5-N6 -79°; C5-N6-C7-C8 -91°; N6-C7-C8-C9 -69°; C4-C5-O11-C12 -178°,0.031